**Computed effects of one substituent (gas phase, 298.15 K, machine-learned potential, ±0.02 eV)**

Bond dissociation enthalpy

| substituent | molecule | product | bond dissociation enthalpy (eV) |
| --- | --- | --- | --- |
| H | CC(=O)OC(=O)CN(C)C | CC(=O)O[C]=O + [CH2]N(C)C | 3.567 |
| trifluoromethoxy | CN(C)CC(=O)OC(=O)COC(F)(F)F | [CH2]N(C)C + O=[C]OC(=O)COC(F)(F)F | 3.643 |
| methylsulfonyl | CN(C)CC(=O)OC(=O)CS(C)(=O)=O | [CH2]N(C)C + CS(=O)(=O)CC(=O)O[C]=O | 3.699 |
| amino | CN(C)CC(=O)OC(=O)CN | [CH2]N(C)C + NCC(=O)O[C]=O | 3.591 |
| 2-furyl | CN(C)CC(=O)OC(=O)Cc1ccco1 | [CH2]N(C)C + O=[C]OC(=O)Cc1ccco1 | 3.618 |

| substituent | molecule | product | bond dissociation enthalpy (eV) |
| --- | --- | --- | --- |
| cyclobutyl | S=C(NC1CCC1)NC1CO1 | S=C([N]C1CCC1)NC1CO1 + [H] | 4.250 |
| H | NC(=S)NC1CO1 | [NH]C(=S)NC1CO1 + [H] | 4.247 |
| 4-fluorophenyl | Fc1ccc(NC(=S)NC2CO2)cc1 | Fc1ccc([N]C(=S)NC2CO2)cc1 + [H] | 3.894 |
| cyclopropyl | S=C(NC1CC1)NC1CO1 | S=C([N]C1CC1)NC1CO1 + [H] | 4.084 |
| hydroxy | ONC(=S)NC1CO1 | O[N]C(=S)NC1CO1 + [H] | 3.439 |

Loss of hydrogen bromide

| substituent | molecule | product | reaction enthalpy (eV) |
| --- | --- | --- | --- |
| mercapto | CC(C)(C)C(Br)CS | CC(C)(C)C=CS + Br | 0.696 |
| 2-furyl | CC(C)(C)C(Br)Cc1ccco1 | CC(C)(C)C=Cc1ccco1 + Br | 0.560 |
| hydroxymethyl | CC(C)(C)C(Br)CCO | CC(C)(C)C=CCO + Br | 0.745 |
| H | CC(Br)C(C)(C)C | C=CC(C)(C)C + Br | 0.807 |
| cyclobutyl | CC(C)(C)C(Br)CC1CCC1 | CC(C)(C)C=CC1CCC1 + Br | 0.714 |